(CdO)9 clusters by shape (±0.017 eV), calculated:

{"shape": "block of 2 × 3 × 3 atoms", "neighbours per atom": "3.7", "length × width × height (Å)": "4.6 × 4.6 × 2.5", "energy above the lowest of the shapes tried (eV)": "0.64"}
{"shape": "stack of 3 rings of 6 atoms", "neighbours per atom": "3.3", "length × width × height (Å)": "4.5 × 4.4 × 4.0", "energy above the lowest of the shapes tried (eV)": "0.00"}

Lowest (Å):
Cd (1.88, -0.01, -0.01); O (1.14, 1.97, -0.06); Cd (-0.94, 1.63, -0.02); O (-2.28, 0.01, -0.07); Cd (-0.95, -1.63, -0.02); O (1.13, -1.98, -0.06); O (2.21, -0.01, 2.15); Cd (1.16, 2.00, 2.15); O (-1.11, 1.92, 2.14); Cd (-2.32, 0.01, 2.14); O (-1.12, -1.92, 2.14); Cd (1.15, -2.01, 2.15); Cd (1.87, -0.01, 4.31); O (1.13, 1.97, 4.35); Cd (-0.95, 1.63, 4.30); O (-2.29, 0.00, 4.34); Cd (-0.96, -1.63, 4.30); O (1.12, -1.98, 4.35)